## Calculated bond strengths (isolated molecules, 298.15 K, some bonds left out, ±0.02 eV)

### COC(COC(F)(F)F)(OC)SC

| bond | radicals formed | bond dissociation enthalpy (eV) |
| --- | --- | --- |
| C-O | C[O] (methoxy radical) + CO[C](COC(F)(F)F)SC | 3.623 |
| C-C | CO[C](OC)SC + [CH2]OC(F)(F)F | 3.634 |
| C-O | [CH2]C(OC)(OC)SC + [O]C(F)(F)F | 4.254 |
| C-O | COC(C[O])(OC)SC + F[C](F)F | 4.527 |
| C-F | COC(CO[C](F)F)(OC)SC + [F] (fluorine atom) | 5.567 |
| C-S | CO[C](COC(F)(F)F)OC + C[S] | 2.971 |
| C-S | COC([S])(COC(F)(F)F)OC + [CH3] (methyl radical) | 3.322 |
| C-H | [CH2]OC(COC(F)(F)F)(OC)SC + [H] (hydrogen atom) | 4.237 |
| C-H | COC([CH]OC(F)(F)F)(OC)SC + [H] (hydrogen atom) | 4.251 |
| C-H | [CH2]SC(COC(F)(F)F)(OC)OC + [H] (hydrogen atom) | 4.100 |

### COC(COC(F)(F)F)OC

| bond | radicals formed | bond dissociation enthalpy (eV) |
| --- | --- | --- |
| C-O | [CH3] (methyl radical) + COC([O])COC(F)(F)F | 3.664 |
| C-O | C[O] (methoxy radical) + CO[CH]COC(F)(F)F | 3.773 |
| C-C | CO[CH]OC + [CH2]OC(F)(F)F | 3.826 |
| C-O | [CH2]C(OC)OC + [O]C(F)(F)F | 4.260 |
| C-O | COC(C[O])OC + F[C](F)F | 4.550 |
| C-F | COC(CO[C](F)F)OC + [F] (fluorine atom) | 5.564 |
| C-H | [CH2]OC(COC(F)(F)F)OC + [H] (hydrogen atom) | 4.206 |
| C-H | CO[C](COC(F)(F)F)OC + [H] (hydrogen atom) | 4.149 |
| C-H | COC([CH]OC(F)(F)F)OC + [H] (hydrogen atom) | 4.320 |